# Bond lengths and angles of CC(C)(C)N1CC[C@@H](c2ccccc2)CC1=O (calculated, isolated molecules, atoms numbered as in the SMILES, hydrogens last)

bond     length (Å)
C1-C2    1.529
C2-C3    1.528
C2-C4    1.529
C2-N5    1.498
N5-C6    1.466
C6-C7    1.515
C7-C8    1.519
C8-C9    1.507
C9:C10   1.393
C10:C11  1.392
C11:C12  1.389
C12:C13  1.392
C13:C14  1.389
C8-C15   1.522
C15-C16  1.519
C16=O17  1.223
C16-N5   1.370
C14:C9   1.397

angle      value (degrees)
C1-C2-C3   108.2
C1-C2-C4   111.3
C1-C2-N5   109.7
C3-C2-C4   106.9
C3-C2-N5   110.7
C4-C2-N5   110.0
C2-N5-C6   117.9
C2-N5-C16  118.3
C6-N5-C16  121.0
N5-C6-C7   113.7
C6-C7-C8   110.2
C7-C8-C9   113.5
C7-C8-C15  106.7
C9-C8-C15  112.3